Electron affinities of radicals, computed (isolated molecules, 298.15 K, machine-learned potential, ±0.5 kcal/mol):

{"radical": "O=C(O)[C](Br)c1ccccc1", "anion": "O=C(O)[C-](Br)c1ccccc1", "electron_affinity_kcal_per_mol": 56.6}
{"radical": "[O]C(=O)C(Br)c1ccccc1", "anion": "O=C([O-])C(Br)c1ccccc1", "electron_affinity_kcal_per_mol": 91.5}